Enthalpies of isomers, computed (gas phase, 298.15 K, ±1 kJ/mol)

**C12H16N2O2Si**

isomer,ΔH relative to the lowest isomer listed (kJ/mol)
C[Si](C)(C)/N=C/C=C/c1ccc([N+](=O)[O-])cc1,0.0
C[Si](C)(C)/N=C/C=C\c1ccc([N+](=O)[O-])cc1,13.4
C[Si](C)(C)/N=C\C=C\c1ccc([N+](=O)[O-])cc1,11.8
C[Si](C)(C)/N=C\C=C/c1ccc([N+](=O)[O-])cc1,27.4

**C7H13NO**

isomer,ΔH relative to the lowest isomer listed (kJ/mol)
C[C@H]1CC[C@@H](/C=N/O)C1,0.0
C[C@H]1CC[C@@H](/C=N\O)C1,3.7
C[C@H]1CC[C@H](/C=N\O)C1,3.8
C[C@H]1CC[C@H](/C=N/O)C1,1.0